Computed positions (Å) and forces (eV/Å, ±0.009), distorted molecules. Atoms in the order of the SMILES, hydrogens last

# CC(C)/C=C/C=C\c1cccs1

Energy above the relaxed shape: 3.812 eV

atom x y z Fx Fy Fz
C1 -1.492 1.923 2.528 -2.905 2.671 -0.391
C2 -0.410 0.929 2.299 -0.539 -2.551 -0.597
C3 0.111 0.203 3.563 -12.064 9.190 4.033
C4 -0.961 -0.169 1.338 0.997 1.883 0.983
C5 -0.399 -0.492 0.171 -0.134 -1.417 -0.083
C6 -0.900 -1.666 -0.586 2.458 2.402 -3.116
C7 -0.459 -1.929 -1.894 1.610 3.762 3.361
C8 0.571 -1.217 -2.722 0.254 -0.119 1.156
C9 1.033 0.134 -2.740 -4.458 -1.814 1.524
C10 1.947 0.382 -3.673 1.549 -7.624 -0.654
C11 2.507 -0.877 -4.222 1.289 5.893 -1.189
S12 1.622 -2.126 -3.740 -1.396 -2.288 0.841
H13 -1.900 2.460 1.533 1.197 -1.354 1.987
H14 -1.241 2.759 3.207 0.510 -0.273 -0.384
H15 -2.457 1.593 3.034 1.215 -0.518 -0.726
H16 0.438 1.408 1.881 0.761 0.562 -0.885
H17 -1.042 -0.182 4.074 3.691 0.208 -1.253
H18 0.311 1.075 4.329 0.315 -1.877 -1.270
H19 0.778 -0.405 3.442 7.101 -6.894 -1.133
H20 -1.877 -0.603 1.712 -0.070 -0.430 -0.124
H21 0.510 0.023 -0.185 -0.598 -0.388 0.240
H22 -1.740 -2.201 -0.248 -0.712 -0.646 0.607
H23 -0.968 -2.692 -2.263 -1.683 -3.425 -2.333
H24 0.378 0.865 -2.270 0.518 0.092 0.066
H25 2.219 1.276 -3.856 2.425 5.887 -1.667
H26 3.353 -0.776 -4.968 -1.330 -0.927 1.006

# CC(=O)OCO/C=C/CO

Energy above the relaxed shape: 2.098 eV

atom x y z Fx Fy Fz
C1 -3.269 -0.116 0.210 5.273 0.824 4.688
C2 -2.069 -1.201 0.214 -3.975 0.620 -0.245
O3 -2.224 -2.323 -0.190 0.617 0.427 -0.057
O4 -1.005 -0.749 0.883 0.294 0.249 -0.401
C5 0.096 -1.599 0.800 -2.738 -2.111 -5.371
O6 0.752 -1.494 -0.540 -3.761 -4.290 3.437
C7 1.480 -0.490 -0.731 1.559 5.331 2.039
C8 1.585 0.679 -0.027 -3.109 -4.255 1.838
C9 2.505 1.631 -0.386 1.303 3.388 -3.476
O10 1.813 2.875 -0.867 1.545 -0.214 1.164
H11 -3.355 0.168 1.382 -0.119 -0.801 -2.570
H12 -4.140 -0.475 -0.143 -2.595 -1.174 -1.375
H13 -2.885 0.817 -0.189 -0.272 -0.045 -0.526
H14 0.620 -1.380 1.574 4.364 2.030 4.192
H15 -0.170 -2.645 0.939 -0.310 0.078 -0.760
H16 2.136 -0.644 -1.489 1.736 -0.229 -2.568
H17 1.008 0.801 0.899 0.014 0.102 -0.515
H18 3.022 1.209 -1.290 0.474 0.725 1.022
H19 3.121 2.032 0.396 0.619 -0.158 0.149
H20 1.082 2.597 -1.384 -0.917 -0.496 -0.666